## Calculated deprotonation enthalpies (isolated molecules, 298.15 K, from a machine-learned potential, ±1.9 kJ/mol)

### OCc1c[nH]c(Cl)n1

ion formed: atom, deprotonation enthalpy (kJ/mol)
- OCc1c[n-]c(Cl)n1: N, 1397
- [O-]Cc1c[nH]c(Cl)n1: O, 1552

### OCc1c[nH]c(S)n1

- OCc1c[nH]c([S-])n1: S, 1379
- OCc1c[n-]c(S)n1: N, 1410
- [O-]Cc1c[nH]c(S)n1: O, 1557

### OCc1nc(-c2ccccc2)c[nH]1

- OCc1nc(-c2ccccc2)c[n-]1: N, 1404
- [O-]Cc1nc(-c2ccccc2)c[nH]1: O, 1491